**Effects of one substituent, calculated (isolated molecules, 298.15 K, machine-learned potential, ±2 kJ/mol)**

Bond dissociation enthalpy:

substituent	molecule	product	bond dissociation enthalpy (kJ/mol)
methylthio	CSCNC(=O)CNC(C)=O	[CH2]SC + CC(=O)NCC([NH])=O	381
methoxycarbonyl	COC(=O)CNC(=O)CNC(C)=O	[CH2]C(=O)OC + CC(=O)NCC([NH])=O	397
acetamido	CC(=O)NCNC(=O)CNC(C)=O	[CH2]NC(C)=O + CC(=O)NCC([NH])=O	404
methyl	CCNC(=O)CNC(C)=O	[CH2]C + CC(=O)NCC([NH])=O	409
methoxy	COCNC(=O)CNC(C)=O	[CH2]OC + CC(=O)NCC([NH])=O	410
hydroxy	CC(=O)NCC(=O)NCO	CC(=O)NCC([NH])=O + [CH2]O	418
nitro	CC(=O)NCC(=O)NC[N+](=O)[O-]	CC(=O)NCC([NH])=O + [CH2][N+](=O)[O-]	421
benzyl	CC(=O)NCC(=O)NCCc1ccccc1	CC(=O)NCC([NH])=O + [CH2]Cc1ccccc1	422

substituent	molecule	product	bond dissociation enthalpy (kJ/mol)
acetamido	CC(=O)Nc1cccc2ccc(N(C)C)cc12	CC(=O)Nc1cccc2ccc(N(C)C)[c]c12 + [H]	459
aminomethyl	CN(C)c1ccc2cccc(CN)c2c1	CN(C)c1[c]c2c(CN)cccc2cc1 + [H]	462
isopropyl	CC(C)c1cccc2ccc(N(C)C)cc12	CC(C)c1cccc2ccc(N(C)C)[c]c12 + [H]	462
amino	CN(C)c1ccc2cccc(N)c2c1	CN(C)c1[c]c2c(N)cccc2cc1 + [H]	464
mercapto	CN(C)c1ccc2cccc(S)c2c1	CN(C)c1[c]c2c(S)cccc2cc1 + [H]	464
ethyl	CCc1cccc2ccc(N(C)C)cc12	CCc1cccc2ccc(N(C)C)[c]c12 + [H]	465
methyl	Cc1cccc2ccc(N(C)C)cc12	Cc1cccc2ccc(N(C)C)[c]c12 + [H]	467
bromo	CN(C)c1ccc2cccc(Br)c2c1	CN(C)c1[c]c2c(Br)cccc2cc1 + [H]	470

Deprotonation enthalpy:

substituent	molecule	product	deprotonation enthalpy (kJ/mol)
formyl	O=CCC#CC[N+](=O)[O-]	O=C[CH-]C#CC[N+](=O)[O-]	1402
cyano	N#CCC#CC[N+](=O)[O-]	N#C[CH-]C#CC[N+](=O)[O-]	1409
carboxy	O=C(O)CC#CC[N+](=O)[O-]	O=C(O)[CH-]C#CC[N+](=O)[O-]	1414
methylsulfonyl	CS(=O)(=O)CC#CC[N+](=O)[O-]	CS(=O)(=O)[CH-]C#CC[N+](=O)[O-]	1423
acetyl	CC(=O)CC#CC[N+](=O)[O-]	CC(=O)[CH-]C#CC[N+](=O)[O-]	1431
methoxycarbonyl	COC(=O)CC#CC[N+](=O)[O-]	COC(=O)[CH-]C#CC[N+](=O)[O-]	1433
carbamoyl	NC(=O)CC#CC[N+](=O)[O-]	NC(=O)[CH-]C#CC[N+](=O)[O-]	1465